**Computed reaction enthalpies from bond strengths (isolated molecules, 298.15 K, bond dissociation enthalpies in kJ/mol, machine-learned potential, ±1.9 kJ/mol)**

CC(S)C[N+](=O)[O-] + [H][H] (hydrogen) → C[N+](=O)[O-] (nitromethane) + CCS: ΔH -28 kJ/mol
  broken: C-C in CC(S)C[N+](=O)[O-] 352, H-H in [H][H] (hydrogen) 435
  formed: C-H in C[N+](=O)[O-] (nitromethane) 423, C-H in CCS 392

NC=CC=CCF + Cl (hydrogen chloride) → FCC=CCl + C=CN: ΔH 61 kJ/mol
  broken: C-C in NC=CC=CCF 499, Cl-H in Cl (hydrogen chloride) 431
  formed: C-Cl in FCC=CCl 397, C-H in C=CN 472